**Bond lengths and angles of CP(C)[C@](C)(N)O (computed, isolated molecules, atoms numbered as in the SMILES, hydrogens last)**

bond,length (Å)
C1-P2,1.832
P2-C3,1.833
P2-C4,1.874
C4-C5,1.513
C4-N6,1.442
C4-O7,1.436

angle,value (degrees)
C1-P2-C3,100.5
C1-P2-C4,100.9
C3-P2-C4,102.0
P2-C4-C5,116.7
P2-C4-N6,105.9
P2-C4-O7,106.8
C5-C4-N6,109.1
C5-C4-O7,104.9
N6-C4-O7,113.7